Enthalpies of isomers of C12H12S, computed (isolated molecules, 298.15 K, ±2 kJ/mol)

isomer                           relative enthalpy (kJ/mol)
CSc1cc(C)cc2ccccc12              0.0
CCc1cscc1-c1ccccc1               31.7
Cc1ccc(Cc2ccccc2)s1              36.9
S/C=C/C=C/C=C/c1ccccc1           152.8
C=C[C@H]1C=C[C@@H](c2cccs2)C=C1  197.6
C#CCCC(=S)Cc1ccccc1              243.1
CC#C/C=C(\c1cccs1)C1CC1          314.5
C#CC/C=C/[C@@H]1C[C@@H]1c1cccs1  356.6